# Reaction thermochemistry, calculated (isolated molecules, 298.15 K, machine-learned potential, ±2 kJ/mol)

reaction	type	heat of reaction (kJ/mol)	ΔG (kJ/mol)	log10 K
CCCCNC(C)=O + C → CC + CCCCNC=O	exchange of groups with methane	37	33	-5.8
CCCCNC(C)=O + C → CC + CCCNC(C)=O	exchange of groups with methane	11	5	-0.9
CCCCNC(C)=O + O → CC(=O)O + CCCCN	hydrolysis of the C(=O)-N bond	26	19	-3.3
CCCCNC(C)=O + ClCl → CC(=O)NCCC(C)Cl + Cl	chlorination of a saturated carbon	-139	-136	23.9
CCCCc1ccc(Cl)cc1 + ClCl → CCCC(Cl)c1ccc(Cl)cc1 + Cl	chlorination of a saturated carbon	-126	-122	21.4
CCCCc1ccc(Cl)cc1 + O[N+](=O)[O-] → CCCCc1ccc(Cl)c([N+](=O)[O-])c1 + O	nitration of the aromatic ring with nitric acid	-100	-92	16.2
CCCCc1ccc(Cl)cc1 + ClCl → CCC(Cl)Cc1ccc(Cl)cc1 + Cl	chlorination of a saturated carbon	-133	-129	22.6
CCCCc1ccc(Cl)cc1 + ClCl → CCCCc1ccc(Cl)cc1Cl + Cl	chlorination of the aromatic ring	-123	-119	20.9
CCCCc1ccncc1 + ClCl → CCCCc1ccncc1Cl + Cl	chlorination of the aromatic ring	-123	-120	21.0
CCCCc1ccncc1 + ClCl → ClCCCCc1ccncc1 + Cl	chlorination of a saturated carbon	-121	-116	20.4
CCCCc1ccncc1 + ClCl → CCC(Cl)Cc1ccncc1 + Cl	chlorination of a saturated carbon	-132	-128	22.4
CCCCc1ccncc1 + C → CCC + CCc1ccncc1	exchange of groups with methane	13	6	-1.1
CCCOOC + [H][H] → CCCO + CO	reduction of the peroxide with hydrogen	-281	-295	51.8
CCCOOC + ClCl → COOCC(C)Cl + Cl	chlorination of a saturated carbon	-132	-130	22.8
CCCOOC + C → CCC + COOC	exchange of groups with methane	24	18	-3.1
CCCOOC + ClCl → COOCCCCl + Cl	chlorination of a saturated carbon	-123	-121	21.2
CCCS(C)=O + ClCl → CCCS(=O)CCl + Cl	chlorination of a saturated carbon	-105	-104	18.2
CCCS(C)=O + C → CC + CCS(C)=O	exchange of groups with methane	11	8	-1.4
CCCS(C)=O + ClCl → CCC(Cl)S(C)=O + Cl	chlorination of a saturated carbon	-122	-119	20.9
CCC[Si](C)(C)C + C → CC + CC[Si](C)(C)C	exchange of groups with methane	12	9	-1.6
CCC[Si](C)(C)C + ClCl → CC(Cl)C[Si](C)(C)C + Cl	chlorination of a saturated carbon	-135	-130	22.7
CCC[Si](C)(C)C + ClCl → CCC(Cl)[Si](C)(C)C + Cl	chlorination of a saturated carbon	-127	-123	21.5